**Computed reaction thermochemistry (gas phase, 298.15 K, ±0.6 kcal/mol)**

reaction: reaction enthalpy (kcal/mol); ΔG (kcal/mol)
CC(=O)C(C)F + methane, C ⇌ CC(C)F + acetaldehyde, CC=O: 6.1; 4.2
CC(=O)C(F)Cc1ccncc1 + hydroxylamine, NO ⇌ CC(=NO)C(F)Cc1ccncc1 + water, O: -10.6; -9.1
CC(=O)CC(C)F + water, O ⇌ CC(F)CC(C)(O)O: -7.0; 5.6
CC(=O)CC(F)C1CC1 + hydrogen, [H][H] ⇌ CC(O)CC(F)C1CC1: -14.8; -5.7
CC(=O)CC(F)CC(=O)O + hydrogen, [H][H] ⇌ CC(O)CC(F)CC(=O)O: -14.5; -5.5
CC(=O)CC(F)CC(F)F + water, O ⇌ CC(O)(O)CC(F)CC(F)F: -7.0; 5.1